## Conformers of C=C[C@H](O/C=C\c1ccc(Cl)cc1)[N+](=O)[O-], calculated (isolated molecules, atoms numbered as in the SMILES, hydrogens last, ±0.4 kJ/mol)

conformer,shape,relative energy (kJ/mol)
1,C1-C2-C3-O4 -137°; C2-C3-O4-C5 167°; C3-O4-C5-C6 157°; C5-C6-C7-C8 -25°; C2-C3-N14-O15 -93°,0.0
2,C1-C2-C3-O4 -138°; C2-C3-O4-C5 169°; C3-O4-C5-C6 161°; C5-C6-C7-C8 170°; C2-C3-N14-O15 -93°,0.2
3,C1-C2-C3-O4 -136°; C2-C3-O4-C5 172°; C3-O4-C5-C6 179°; C5-C6-C7-C8 175°; C2-C3-N14-O15 93°,0.3
4,C1-C2-C3-O4 -130°; C2-C3-O4-C5 172°; C3-O4-C5-C6 -70°; C5-C6-C7-C8 -29°; C2-C3-N14-O15 -78°,5.5